# Conformers of O=S(=O)(Nc1ccncn1)c1ncns1 (computed, gas phase, atoms numbered as in the SMILES, hydrogens last, machine-learned potential, ±0.1 kcal/mol)

conformer: shape | energy above the lowest (kcal/mol)
1: O1-S2-N4-C5 -174°; S2-N4-C5-C6 -29°; O1-S2-C11-N12 57° | 0.00
2: O1-S2-N4-C5 -42°; S2-N4-C5-C6 10°; O1-S2-C11-N12 46° | 0.16
3: O1-S2-N4-C5 169°; S2-N4-C5-C6 -178°; O1-S2-C11-N12 -61° | 2.05